Reaction energies, computed (gas phase, 298.15 K, ±0.6 kcal/mol)

| reaction | type | heat of reaction (kcal/mol) | ΔG (kcal/mol) |
| --- | --- | --- | --- |
| ClCc1ccon1 + nitric acid (O[N+](=O)[O-]) ⇌ O=[N+]([O-])c1cc(CCl)no1 + water (O) | nitration of the aromatic ring with nitric acid | -20.1 | -18.9 |
| CC(C)(C)C(=O)C(=O)S + hydrogen ([H][H]) ⇌ CC(C)(C)C(O)C(=O)S | hydrogenation of the C=O bond | -18.1 | -9.2 |
| CC(C)CCC(C)C=O + methane (C) ⇌ propane (CCC) + CCCC(C)C=O | exchange of groups with methane | 4.0 | 2.1 |
| N#CC(CF)CCF + chlorine (ClCl) ⇌ N#CC(CF)C(Cl)CF + hydrogen chloride (Cl) | chlorination of a saturated carbon | -27.8 | -26.9 |
| NC(=O)COCB(O)O + chlorine (ClCl) ⇌ NC(=O)C(Cl)OCB(O)O + hydrogen chloride (Cl) | chlorination of a saturated carbon | -30.0 | -29.6 |
| C#CC=C(C)CC=C + 1,3-butadiene (C=CC=C) ⇌ C#CC=C(C)CC1CC=CCC1 | Diels-Alder reaction with 1,3-butadiene | -40.1 | -25.0 |
| CCc1coc(CN)n1 + chlorine (ClCl) ⇌ CCc1nc(CN)oc1Cl + hydrogen chloride (Cl) | chlorination of the aromatic ring | -26.2 | -25.7 |